Reaction enthalpies from bond strengths (computed, gas phase, 298.15 K, bond dissociation enthalpies in kcal/mol, from a machine-learned potential, ±0.5 kcal/mol):

CC(C)(C)CC(O)Br + CCl (chloromethane) -> CC(C)(C)CC(C)(O)Br + Cl (hydrogen chloride): ΔH -9.4 kcal/mol
  broken: C-H in CC(C)(C)CC(O)Br 94.6, C-Cl in CCl (chloromethane) 83.6
  formed: C-C in CC(C)(C)CC(C)(O)Br 84.6, H-Cl in Cl (hydrogen chloride) 103.0

CC(C)(C)CC(O)CC(=O)O + Cl (hydrogen chloride) -> CC(C)(C)CC(O)Cl + CC(=O)O (acetic acid): ΔH 5.4 kcal/mol
  broken: C-C in CC(C)(C)CC(O)CC(=O)O 84.2, Cl-H in Cl (hydrogen chloride) 103.0
  formed: C-Cl in CC(C)(C)CC(O)Cl 83.2, C-H in CC(=O)O (acetic acid) 98.6

CC(C)(C)CC(O)O + C (methane) -> COC(O)CC(C)(C)C + [H][H] (hydrogen): ΔH 22.8 kcal/mol
  broken: O-H in CC(C)(C)CC(O)O 105.0, C-H in C (methane) 104.7
  formed: O-C in COC(O)CC(C)(C)C 82.8, H-H in [H][H] (hydrogen) 104.1

CC(O)C(F)F + S (hydrogen sulfide) -> OC(S)C(F)F + C (methane): ΔH 4.3 kcal/mol
  broken: C-C in CC(O)C(F)F 89.5, S-H in S (hydrogen sulfide) 90.9
  formed: C-S in OC(S)C(F)F 71.4, C-H in C (methane) 104.7